# Pair of linked rings of single atoms of H, Na and O, Na8H8O8, calculated

Start (Å):
O (3.42, 0.02, -0.02); H (2.74, 1.66, 0.02); Na (1.52, 2.73, 0.06); O (-0.06, 3.10, 0.05); H (-1.60, 2.92, -0.03); Na (-2.88, 1.58, -0.01); O (-3.13, -0.02, -0.02); H (-2.78, -1.69, -0.08); Na (-1.65, -2.88, -0.04); O (0.21, -3.15, 0.13); H (1.53, -2.77, -0.04); Na (2.73, -1.64, 0.06); O (6.76, -0.12, -0.02); H (6.13, 0.13, 1.61); Na (4.95, 0.00, 2.80); O (3.39, 0.12, 3.38); H (1.71, -0.08, 2.89); Na (0.58, -0.02, 1.64); O (0.04, -0.08, -0.07); H (0.69, -0.09, -1.54); Na (1.76, 0.05, -2.91); O (3.39, -0.07, -3.18); H (4.93, 0.05, -2.68); Na (6.15, -0.05, -1.65)

Relaxed: Na8H8O8
Energy released: 48.1 eV, ±2%

# Stick-man of single atoms of O and Si, Si10O9

Start (Å):
Si 1.93 0.00 -0.04
Si 1.05 1.66 0.01
Si -1.00 1.75 -0.04
Si -1.83 -0.02 0.05
Si -0.96 -1.71 -0.01
Si 0.89 -1.74 -0.01
O -0.02 -3.96 -0.06
O 0.03 -5.96 -0.02
O 0.02 -7.93 -0.10
Si -4.62 -2.19 -0.06
Si -2.73 -2.89 -0.03
Si 2.84 -2.91 -0.02
Si 4.56 -2.32 -0.04
O -3.14 -13.16 -0.04
O -2.42 -11.53 -0.01
O -1.33 -9.99 0.08
O 1.34 -9.92 -0.08
O 2.32 -11.59 -0.03
O 3.25 -13.08 0.00

Relaxed: Si10O and 4 O2
Energy released: 35.7 eV, ±2%

Relaxed positions (Å):
Si (1.40, -0.25, -0.09); Si (-0.28, 0.95, 0.92); Si (-2.07, 2.20, 0.67); Si (-2.17, 0.06, -0.33); Si (-1.92, -2.18, -0.41); Si (0.96, -2.38, -0.32); O (-0.49, -2.95, -0.81); O (0.58, -5.90, 0.23); O (1.18, -6.81, 0.75); Si (-3.66, -0.73, -1.88); Si (-4.09, -2.64, -0.53); Si (3.09, -2.83, 0.17); Si (3.32, -0.85, -1.15); O (-1.17, -13.82, 0.48); O (-0.88, -12.66, 0.60); O (0.99, -10.04, 0.97); O (0.68, -9.93, -0.19); O (2.22, -12.76, 0.19); O (2.51, -13.94, 0.25)

Heated to 2200 K, 1.5 ps at each temperature: Si9, SiO and 4 O2